Geometry (computed, gas phase, Å, at the energy minimum):

N#CCOC(=O)c1cccc(CO)c1, C10H9NO3

23
N#CCOC(=O)c1cccc(CO)c1 C10H9NO3
C -1.2267 -1.8801 -0.2791
O -3.4336 -0.0381 2.8649
H -1.7094 -0.6316 3.6902
N 3.7020 0.1376 -4.6185
H -1.5755 -2.7644 -0.7927
C -1.3787 -0.3537 1.5929
O 1.8576 0.3798 -1.8373
C -0.3454 0.3958 1.0481
C -1.8172 -1.4951 0.9172
O 1.7584 1.8628 -0.1588
C 0.2527 0.0075 -0.1517
C 3.3397 0.5860 -3.6178
C -2.0186 0.0475 2.8966
H -2.6315 -2.0714 1.3345
C -0.1861 -1.1323 -0.8201
H -1.6873 1.0516 3.1731
H 0.2765 -1.4247 -1.7503
C 1.3461 0.8566 -0.6773
H 0.0101 1.2912 1.5406
H -3.7515 0.5587 2.1838
H 2.5637 2.2050 -2.5259
C 2.9106 1.1878 -2.3557
H 3.7441 1.2236 -1.6567

Rotational constants (GHz): 2.061, 0.285, 0.254

O=C(OCCCO)OCC1CCC1, C9H16O4

29
O=C(OCCCO)OCC1CCC1 C9H16O4
H -3.8207 -1.0970 -0.4867
H -3.4726 1.2625 -1.1381
C -3.7974 -0.3237 0.2838
H -3.8783 -1.7381 1.8886
O 0.4250 0.3431 -0.2313
C -3.2448 -0.9100 1.5746
O -0.8925 1.1349 1.4137
O -3.2372 0.0237 2.6337
C 3.0925 0.7377 -1.4851
H -2.4679 0.5887 2.5000
C 2.8489 -1.2894 -0.8027
C -0.7368 0.7016 0.2949
H 3.6448 0.2143 0.5524
H -4.8243 0.0036 0.4592
C 1.5581 0.4989 0.6455
H -2.2423 -1.3167 1.4070
H 1.4038 -0.1244 1.5263
H 1.8603 -1.5858 -1.1495
H 3.4588 -0.9451 -2.9578
H 4.7295 -0.6900 -1.7474
C -3.0260 0.8728 -0.2278
H 3.3049 -2.1107 -0.2549
C 3.6593 -0.6259 -1.9385
H 3.7510 1.6032 -1.5046
H 1.6088 1.5392 0.9659
O -1.6837 0.5071 -0.6137
H -2.9780 1.6627 0.5174
C 2.7891 0.0926 -0.1146
H 2.1676 0.9703 -2.0105

Rotational constants (GHz): 1.916, 0.326, 0.316

O=C(O)CS(=O)(=O)NCCO, C4H9NO5S

20
O=C(O)CS(=O)(=O)NCCO C4H9NO5S
O 1.6623 -0.8987 1.8503
H -0.7793 -1.0080 1.5537
H 0.6350 0.0447 -1.3502
C -1.4333 2.0081 0.1298
H 1.4736 -3.6736 -1.4009
H 0.3810 2.3437 -0.4229
N -0.5619 -0.0538 1.2940
O -0.2230 -2.4556 -0.4679
O -0.4714 2.2952 -0.8683
S 1.0268 0.0219 0.9695
C 0.8446 -2.0198 -0.8144
H 2.3018 -0.4295 -0.9361
O 1.8090 -2.7679 -1.3625
H -1.6290 -0.0166 -0.5440
H -1.2115 2.5393 1.0570
O 1.4263 1.3948 0.9338
H -2.3888 2.3662 -0.2505
C -1.5845 0.5233 0.4055
H -2.5294 0.3629 0.9234
C 1.2518 -0.5764 -0.6993

Rotational constants (GHz): 1.476, 0.728, 0.647

C=C[C@H](F)C[C@H](C=C)Oc1ccccc1, C13H15FO

30
C=C[C@H](F)C[C@H](C=C)Oc1ccccc1 C13H15FO
H -1.2160 -2.5361 -1.8874
C -1.1813 1.0685 -1.1659
H -1.6285 0.8377 -2.1330
H -1.9439 1.5427 -0.5448
H 0.6434 0.7560 3.0551
C -1.9757 -2.2840 -1.1580
C -0.0357 2.0399 -1.3777
C 1.7818 -2.7180 1.8428
C 2.2198 -2.2556 3.0744
H -0.5072 4.7652 -3.4868
H 0.5961 -2.3399 0.0990
C 1.8063 -0.9994 3.5144
H 0.4882 2.2010 -0.4338
H 0.0913 -0.6512 -1.0766
C 0.9378 -1.9479 1.0429
O -0.2665 0.1637 0.7942
C 0.5373 -0.6927 1.4903
H 2.1373 -0.6241 4.4726
H 0.5552 3.2727 -3.7620
H -1.1815 3.8987 -1.3147
C 0.9710 -0.2212 2.7303
C -1.8616 -1.2011 -0.3932
C -0.4978 3.3418 -1.9449
H -2.8271 -2.9437 -1.0806
C -0.1307 3.8179 -3.1312
H 2.8717 -2.8620 3.6856
F 0.8797 1.4424 -2.2417
H 2.0908 -3.6919 1.4897
H -2.6227 -0.9566 0.3398
C -0.7315 -0.2226 -0.4988

Rotational constants (GHz): 1.001, 0.316, 0.271

COc1ccc([C@H]2C=CCC[C@H]2C(F)(F)F)cc1, C14H15F3O

33
COc1ccc([C@H]2C=CCC[C@H]2C(F)(F)F)cc1 C14H15F3O
H -2.8506 -3.4568 0.5258
C -3.0077 -1.3599 0.8509
H -0.5848 2.2771 -2.3440
O 1.5883 3.4694 -1.8733
C -2.6313 -2.5289 -0.0116
C 1.1599 1.0262 0.8460
F 1.6040 -1.7910 -0.5649
H 2.6741 2.4775 0.4254
C -0.6269 -0.6949 1.3007
H -0.8510 -3.4616 -0.8040
H -0.5685 -2.8034 1.6240
C 1.1119 2.4861 -1.0641
H 2.6913 4.5718 -0.5056
C -1.1599 -2.4947 -0.4083
C 1.1512 -2.3767 0.5468
C -0.6638 0.9022 -0.6898
H 3.0089 4.8390 -2.2337
C -0.0364 0.4288 0.4674
C -0.3149 -2.1236 0.8054
H -0.9961 -1.7557 -1.1933
C -2.1200 -0.5478 1.4283
H -0.1959 -0.6010 2.3002
H 3.6160 3.3700 -1.4400
C -0.0993 1.9113 -1.4505
H 1.6642 0.6868 1.7413
C 1.7419 2.0460 0.0957
H -3.2591 -2.5437 -0.9043
F 1.9199 -1.9535 1.5629
H -2.4669 0.2944 2.0145
H -4.0640 -1.1785 1.0090
H -1.6170 0.4886 -0.9896
F 1.3860 -3.6931 0.4115
C 2.7964 4.0894 -1.4789

Rotational constants (GHz): 0.683, 0.280, 0.230

OOCCF, C2H5FO2

10
OOCCF C2H5FO2
H -1.1987 1.2639 -0.1367
C -0.2454 0.7364 -0.1232
H 0.9570 -1.3156 -1.7686
H -0.2111 0.3069 1.9684
C -0.2048 -0.2362 1.0232
H 0.5671 1.4597 -0.0210
O 1.1635 -0.4111 -1.5090
F -1.3206 -1.0564 0.9895
O -0.1862 0.1200 -1.3929
H 0.6793 -0.8675 0.9702

Rotational constants (GHz): 10.033, 3.062, 2.906